Geometry (calculated, isolated molecules, Å, at the energy minimum)

23
C6H12O5
C 0.2382 -1.0965 1.8815
H 0.9491 -2.7987 0.0148
H -0.1519 1.5558 2.5107
C 1.2903 -1.7693 -0.1407
O -0.9847 3.2395 0.5453
C 0.0378 0.8747 -2.3396
H 0.4847 -1.6676 -2.1003
H 2.3082 -1.7918 -0.5224
H -0.2803 -2.0569 1.8442
H -0.6617 -1.1550 -0.8514
H -1.0294 0.8665 -2.1025
O 0.7887 0.2266 -1.3321
H 0.5609 -0.8682 2.8983
C -1.1892 2.0731 0.7219
H 0.1916 0.3946 -3.3101
O -0.7161 -0.1462 1.4616
H 0.7417 1.2524 0.9967
H 0.3824 1.9030 -2.3847
C 0.3881 -1.1080 -1.1600
O -2.2856 1.4571 0.2532
C -0.2280 1.1862 1.4852
H -2.2220 0.5291 0.5224
O 1.3872 -1.1003 1.1081
SMILES: COCCOCOCC(=O)O

26
C7H14O5
H -0.5610 -2.0150 -2.4253
H 0.3791 0.3064 1.3868
H -0.1826 1.3080 4.1274
O -1.2963 -0.0782 -2.4593
H 2.5912 -1.2192 0.2698
H -2.5444 -1.4635 -1.6006
C 2.8435 -1.6173 -0.7093
C -1.4017 0.8670 0.3429
H 0.1347 -0.9068 -3.6167
O 1.6583 -1.8009 -1.4908
C -0.2362 -0.9855 -2.5947
C 0.9326 -0.6871 -1.6748
C -2.1863 -0.4449 -1.4357
C 0.2770 1.9554 3.3737
H -2.3681 1.3330 0.5543
H -3.0063 0.2720 -1.4981
H -0.8488 1.4756 -0.3714
O 1.2156 0.3859 -1.2162
H 0.3348 2.9687 3.7598
H 3.2879 -2.6013 -0.6201
C -0.6101 0.7169 1.6170
H 3.5232 -0.9317 -1.2092
O -0.4957 1.9938 2.1984
H -1.1224 0.0252 2.2961
H 1.2879 1.5895 3.1683
O -1.6059 -0.4460 -0.1724
SMILES: COCCOCOCC(=O)OC

32
C9H20O3
H -0.3861 0.8007 0.4249
H 2.6668 1.4745 -1.6541
H -0.7728 2.1369 -2.9827
H -1.3172 -2.0299 2.8555
H 0.5965 2.2848 0.4542
H -3.1380 -2.9799 0.7599
H -3.4325 -1.6370 1.8873
O -1.6303 -1.5615 0.8698
C 0.4401 -0.1315 -2.0057
H -0.9120 -3.3127 1.6932
H -0.7132 3.0873 -1.4968
O 0.5665 -0.4208 2.3367
H 0.3465 -0.1186 -3.0927
H 1.8148 3.0226 -1.6442
H -3.4997 -1.3568 0.1332
H -1.6338 1.5775 -1.5457
O 1.6579 0.5169 0.5021
C -0.7257 2.0712 -1.8951
H 1.7675 2.0000 -3.0833
H 1.3378 -0.6908 -1.7460
C 0.5162 1.2949 -1.4661
C 1.7688 1.9889 -1.9924
H -0.4211 -0.6565 -1.5888
C 0.5311 -1.7409 1.8206
H 1.6053 1.2708 2.4178
H 0.8829 -1.7548 0.7877
C -2.9941 -1.9068 0.9218
C 1.6629 0.3206 1.8817
C -0.8895 -2.2295 1.8665
H 1.1690 -2.3946 2.4250
H 2.6041 -0.1893 2.1009
C 0.5313 1.2643 0.0547
SMILES: COCCOCOCC(C)(C)C

25
C7H14O4
O -1.6968 -0.7777 -0.2510
H -2.4803 1.4357 -1.4229
H 2.0909 1.5887 -1.1333
O -0.1998 -1.8048 1.2100
C 2.3364 1.1354 -0.1774
H -1.3352 -1.4855 -2.1628
H 2.1284 -0.7724 1.5086
C 0.0586 -0.6716 2.0302
H -0.7569 0.0492 1.9525
H 0.1087 -1.2683 -1.1465
H 2.7830 1.8848 0.4828
H -1.5647 -2.7959 0.1600
H -1.1078 1.8389 -0.4107
C -1.4795 -1.8245 0.6502
H 3.0593 0.3307 -0.3378
O 1.1353 0.6312 0.3673
C 1.3435 -0.0132 1.6020
C -0.6341 0.5172 -1.9916
H -2.2507 -1.7107 1.4137
O 0.1680 0.6350 -2.8922
H 0.1482 -1.0024 3.0674
C -1.4172 1.6717 -1.4412
C -0.8674 -0.8572 -1.3975
H 1.6565 0.7118 2.3641
H -1.2264 2.5540 -2.0442
SMILES: COCCOCOCC(C)=O